## Bond dissociation enthalpy by substituent, computed (isolated molecules, 298.15 K, ±2 kJ/mol)

substituent,molecule,product,bond dissociation enthalpy (kJ/mol)
isopropyl,CC(C)c1ccc([N+](=O)[O-])[nH]1,CC(C)c1[c]cc([N+](=O)[O-])[nH]1 + [H],501.4
acetamido,CC(=O)Nc1ccc([N+](=O)[O-])[nH]1,CC(=O)Nc1[c]cc([N+](=O)[O-])[nH]1 + [H],504.4
methoxycarbonyl,COC(=O)c1ccc([N+](=O)[O-])[nH]1,COC(=O)c1[c]cc([N+](=O)[O-])[nH]1 + [H],505.5
benzyl,O=[N+]([O-])c1ccc(Cc2ccccc2)[nH]1,O=[N+]([O-])c1c[c]c(Cc2ccccc2)[nH]1 + [H],501.7
methoxy,COc1ccc([N+](=O)[O-])[nH]1,COc1[c]cc([N+](=O)[O-])[nH]1 + [H],504.4
carboxy,O=C(O)c1ccc([N+](=O)[O-])[nH]1,O=C(O)c1[c]cc([N+](=O)[O-])[nH]1 + [H],506.0
methylthio,CSc1ccc([N+](=O)[O-])[nH]1,CSc1[c]cc([N+](=O)[O-])[nH]1 + [H],503.7
dimethylamino,CN(C)c1ccc([N+](=O)[O-])[nH]1,CN(C)c1[c]cc([N+](=O)[O-])[nH]1 + [H],501.6